# Electron affinities of radicals (calculated, gas phase, 298.15 K, from a machine-learned potential, ±3 kJ/mol)

radical	anion	electron affinity (kJ/mol)
CC(C)c1cccc(C(=O)[N]CCO)c1	CC(C)c1cccc(C(=O)[N-]CCO)c1	313.4
CC(C)c1cccc(C(=O)NCC[O])c1	CC(C)c1cccc(C(=O)NCC[O-])c1	256.1